# Conformers, calculated (gas phase, atoms numbered as in the SMILES, hydrogens last, machine-learned potential, ±0.4 kJ/mol)

## O=CCC(=O)c1cccc(C(=O)O)c1

conformer  shape                                                                                            ΔE (kJ/mol)
1          O1-C2-C3-C4 116°; C2-C3-C4-O5 94°; C3-C4-C6-C7 -173°; C9-C10-C11-O12 -1°; C10-C11-O13-H21 180°   0.00
2          O1-C2-C3-C4 -115°; C2-C3-C4-O5 -96°; C3-C4-C6-C7 -8°; C9-C10-C11-O12 -1°; C10-C11-O13-H21 -180°  0.14
3          O1-C2-C3-C4 127°; C2-C3-C4-O5 0°; C3-C4-C6-C7 -180°; C9-C10-C11-O12 -1°; C10-C11-O13-H21 180°    1.02
4          O1-C2-C3-C4 119°; C2-C3-C4-O5 92°; C3-C4-C6-C7 -176°; C9-C10-C11-O12 177°; C10-C11-O13-H21 180°  1.50
5          O1-C2-C3-C4 114°; C2-C3-C4-O5 94°; C3-C4-C6-C7 11°; C9-C10-C11-O12 180°; C10-C11-O13-H21 -180°   1.67

## O=CCC(=O)c1cccc(C=O)c1

conformer  shape                                                                     ΔE (kJ/mol)
1          O1-C2-C3-C4 113°; C2-C3-C4-O5 95°; C3-C4-C6-C7 9°; C9-C10-C11-O12 -1°     0.00
2          O1-C2-C3-C4 113°; C2-C3-C4-O5 96°; C3-C4-C6-C7 -172°; C9-C10-C11-O12 1°   0.08
3          O1-C2-C3-C4 127°; C2-C3-C4-O5 -1°; C3-C4-C6-C7 1°; C9-C10-C11-O12 -1°     2.64
4          O1-C2-C3-C4 -1°; C2-C3-C4-O5 106°; C3-C4-C6-C7 176°; C9-C10-C11-O12 179°  2.99
5          O1-C2-C3-C4 127°; C2-C3-C4-O5 -1°; C3-C4-C6-C7 -179°; C9-C10-C11-O12 0°   3.46

## O=CCC(=O)c1cccc(CO)c1

conformer  shape                                                                                            ΔE (kJ/mol)
1          O1-C2-C3-C4 118°; C2-C3-C4-O5 95°; C3-C4-C6-C7 7°; C9-C10-C11-O12 49°; C10-C11-O12-H22 59°       0.00
2          O1-C2-C3-C4 128°; C2-C3-C4-O5 -4°; C3-C4-C6-C7 179°; C9-C10-C11-O12 136°; C10-C11-O12-H22 -61°   2.34
3          O1-C2-C3-C4 118°; C2-C3-C4-O5 96°; C3-C4-C6-C7 8°; C9-C10-C11-O12 17°; C10-C11-O12-H22 -177°     2.66
4          O1-C2-C3-C4 118°; C2-C3-C4-O5 93°; C3-C4-C6-C7 -174°; C9-C10-C11-O12 144°; C10-C11-O12-H22 166°  3.43
5          O1-C2-C3-C4 128°; C2-C3-C4-O5 -4°; C3-C4-C6-C7 0°; C9-C10-C11-O12 -18°; C10-C11-O12-H22 176°     4.12